## Molecules in contact (computed, gas phase, best geometry found, against the relaxed molecules far apart, from a machine-learned potential, ±0.4 kJ/mol)

pair: binding energy (kJ/mol); closest contact
C=CCC(=O)O with CCl: 25; H···Cl 2.31 Å
NC(N)=[NH2+] with N#N: 17; H···N 2.42 Å
CC[SiH2]OC[SiH3] with ClC(Cl)Cl: 25; O···H 2.07 Å
N#C/C=C/S with Clc1ccccc1: 26; H···C 2.67 Å
N#CCBr with F: 33; N···H 1.84 Å
COC with O=c1cc[nH]c(=O)[nH]1: 38; O···H 1.82 Å

17
C=CCC(=O)O and CCl, binding energy 25 kJ/mol
C 1.448 -0.641 3.203
C 0.470 -0.258 2.386
C -0.150 -1.155 1.364
C -0.263 -0.507 0.009
O -0.105 0.668 -0.215
O -0.595 -1.397 -0.935
H 1.861 0.036 3.936
H 1.860 -1.641 3.160
H 0.082 0.751 2.437
H -1.170 -1.426 1.653
H 0.399 -2.090 1.262
H -0.683 -0.917 -1.776
C -0.599 1.867 -3.247
Cl -0.937 0.194 -3.784
H 0.194 2.255 -3.874
H -1.509 2.440 -3.375
H -0.303 1.822 -2.206

12
NC(N)=[NH2+] and N#N, binding energy 17 kJ/mol
N 0.317 -1.071 -0.257
C -0.686 -0.214 -0.121
N -1.934 -0.605 -0.347
N -0.434 1.037 0.240
H 1.262 -0.778 -0.084
H 0.154 -2.026 -0.518
H -2.704 0.028 -0.239
H -2.141 -1.548 -0.621
H -1.173 1.707 0.347
H 0.508 1.333 0.419
N 3.930 1.236 0.676
N 2.900 0.901 0.505

23
CC[SiH2]OC[SiH3] and ClC(Cl)Cl, binding energy 25 kJ/mol
C 1.705 -1.660 -1.036
C 0.239 -2.002 -1.320
Si -0.828 -0.516 -1.616
O -0.792 0.360 -0.219
C -1.458 1.629 -0.103
Si -0.158 2.927 0.316
H 1.802 -1.018 -0.161
H 2.157 -1.136 -1.878
H 2.291 -2.559 -0.849
H 0.162 -2.655 -2.193
H -0.188 -2.563 -0.484
H -2.224 -0.885 -1.939
H -0.311 0.323 -2.723
H -2.215 1.551 0.679
H -1.982 1.886 -1.029
H -0.803 4.236 0.542
H 0.560 2.504 1.533
H 0.793 3.028 -0.807
Cl -0.887 0.225 3.584
C 0.237 -0.657 2.551
Cl -0.068 -2.390 2.635
Cl 1.903 -0.295 2.987
H 0.065 -0.333 1.532